## Computed vibrations of CS(=O)(=O)/C=N\OC(=O)C[SiH3], C4H9NO4SSi (isolated molecules, harmonic)

Frequencies (harmonic, cm-1): 30, 44, 54, 87, 113, 121, 170, 192, 211, 233, 258, 343, 403, 430, 469, 528, 543, 551, 592, 618, 719, 729, 803, 816, 862, 878, 935, 956, 962, 967, 972, 986, 988, 1084, 1176, 1190, 1236, 1288, 1351, 1393, 1451, 1455, 1467, 1641, 1858, 2259, 2273, 2282, 3063, 3073, 3141, 3165, 3191, 3199
Zero-point energy: 85.5 kcal/mol
Entropy at 298.15 K (vibrations below 60 cm^-1 counted as 60): 483.1 J/(mol K)
Rotational constants (GHz): 1.513, 0.456, 0.393